# Tautomeric equilibria (calculated, gas phase, 298.15 K, ±0.5 kcal/mol)

tautomer A: tautomer B | ΔH (A to B) (kcal/mol) | ΔG (A to B) (kcal/mol) | B at equilibrium (%)
COC(=O)C=C(O)N(C)CCc1ccccc1: COC(=O)CC(=O)N(C)CCc1ccccc1 | -4.8 | -5.4 | >99
COC(O)=CC(=O)N(C)CCc1ccccc1: COC(=O)CC(=O)N(C)CCc1ccccc1 | -8.5 | -8.9 | >99
CSC1C=C(O)N(c2ccccc2)CC1: CSC1CCN(c2ccccc2)C(=O)C1 | -18.2 | -18.5 | >99
COC(O)=CC(O)=CBr: COC(=O)CC(=O)CBr | -25.8 | -26.6 | >99
COC(=O)C=C(O)CBr: COC(=O)CC(=O)CBr | 1.5 | 0.6 | 25
COC(O)=CC(=O)CBr: COC(=O)CC(=O)CBr | -5.9 | -6.4 | >99
COC(=O)CC(O)=CBr: COC(=O)CC(=O)CBr | -8.3 | -8.4 | >99
C=C(O)c1ccc(F)nn1: CC(=O)c1ccc(F)nn1 | -8.8 | -9.7 | >99
CCCN=C(O)OCC1CC1: CCCNC(=O)OCC1CC1 | -20.0 | -19.6 | >99
C[Si](C)(C)C1CCC(=C2C=CNC=C2)C1=O: C[Si](C)(C)C1CCC(c2ccncc2)C1=O | -10.2 | -9.8 | >99
C[Si](C)(C)C1=C(O)C(c2ccncc2)CC1: C[Si](C)(C)C1CCC(c2ccncc2)C1=O | -9.9 | -9.6 | >99
C[Si](C)(C)C1=C(O)C(=C2C=CNC=C2)CC1: C[Si](C)(C)C1CCC(c2ccncc2)C1=O | -23.9 | -22.6 | >99
C[Si](C)(C)C1CCC(c2ccncc2)=C1O: C[Si](C)(C)C1CCC(c2ccncc2)C1=O | -8.6 | -8.4 | >99
CCCOC(O)=C(N)Br: CCCOC(=O)C(N)Br | -26.9 | -26.7 | >99
CCCOC(O)C(=N)Br: CCCOC(=O)C(N)Br | -21.6 | -21.3 | >99